# Calculated isomers (gas phase, 298.15 K, machine-learned potential, ±0.018 eV)

## C4H10FNO2

isomer	ΔH relative to the lowest isomer listed (eV)
NCC(O)(O)CCF	0.000
CN(C)CC(O)(O)F	0.043
CO[C@](O)(CN)CF	0.586
COC[C@](N)(O)CF	0.716

## C6H8O3S

isomer	ΔH relative to the lowest isomer listed (eV)
O=C(O)C/C=C/C(=O)CS	0.000
CSC(=C=O)CCC(=O)O	0.216
CSC(=O)CCC(=O)C=O	0.280